## Conformers (computed, gas phase, atoms numbered as in the SMILES, hydrogens last, ±0.4 kJ/mol)

### CC[C@](C)(C(=O)OC)[C@@H]1CCC[C@@H](S(C)(=O)=O)C1

conformer	shape	ΔE (kJ/mol)
1	C1-C2-C3-C4 67°; C2-C3-C5-O6 123°; C3-C5-O7-C8 -174°; C2-C3-C9-C10 -66°; C12-C13-S14-C15 -71°; C3 on C9 equatorial; S14 on C13 axial	0.0
2	C1-C2-C3-C4 54°; C2-C3-C5-O6 -46°; C3-C5-O7-C8 177°; C2-C3-C9-C10 168°; C12-C13-S14-C15 -166°; C3 on C9 equatorial; S14 on C13 axial	5.1
3	C1-C2-C3-C4 51°; C2-C3-C5-O6 -16°; C3-C5-O7-C8 177°; C2-C3-C9-C10 57°; C12-C13-S14-C15 -170°; C3 on C9 equatorial; S14 on C13 axial	8.0
4	C1-C2-C3-C4 64°; C2-C3-C5-O6 -47°; C3-C5-O7-C8 176°; C2-C3-C9-C10 -64°; C12-C13-S14-C15 -68°; C3 on C9 equatorial; S14 on C13 axial	9.8

### CCC(C)(C)[C@H](S)[C@H]1c2nc(O)ncc2[C@]1(CN)C(F)(F)F

conformer	shape	ΔE (kJ/mol)
1	C1-C2-C3-C4 -180°; C2-C3-C6-S7 -55°; C3-C6-S7-H35 79°; C3-C6-C8-C9 104°; N10-C11-O12-H37 180°	0.0
2	C1-C2-C3-C4 62°; C2-C3-C6-S7 -164°; C3-C6-S7-H35 -70°; C3-C6-C8-C9 103°; N10-C11-O12-H37 180°	0.0
3	C1-C2-C3-C4 57°; C2-C3-C6-S7 69°; C3-C6-S7-H35 -75°; C3-C6-C8-C9 107°; N10-C11-O12-H37 -180°	0.6
4	C1-C2-C3-C4 175°; C2-C3-C6-S7 -176°; C3-C6-S7-H35 83°; C3-C6-C8-C9 103°; N10-C11-O12-H37 -179°	2.9
5	C1-C2-C3-C4 67°; C2-C3-C6-S7 -167°; C3-C6-S7-H35 78°; C3-C6-C8-C9 105°; N10-C11-O12-H37 -180°	5.9

### CCC(C)(C)[C@H](S)[C@@H]1c2nc(O)ncc2[C@]1(CN)C(F)(F)F

conformer	shape	ΔE (kJ/mol)
1	C1-C2-C3-C4 63°; C2-C3-C6-S7 -46°; C3-C6-S7-H35 176°; C3-C6-C8-C9 -49°; N10-C11-O12-H37 180°	0.0
2	C1-C2-C3-C4 -56°; C2-C3-C6-S7 -160°; C3-C6-S7-H35 -61°; C3-C6-C8-C9 -50°; N10-C11-O12-H37 0°	0.8
3	C1-C2-C3-C4 172°; C2-C3-C6-S7 -176°; C3-C6-S7-H35 147°; C3-C6-C8-C9 -55°; N10-C11-O12-H37 179°	3.0
4	C1-C2-C3-C4 65°; C2-C3-C6-S7 79°; C3-C6-S7-H35 -56°; C3-C6-C8-C9 -48°; N10-C11-O12-H37 180°	3.3
5	C1-C2-C3-C4 77°; C2-C3-C6-S7 -163°; C3-C6-S7-H35 78°; C3-C6-C8-C9 -46°; N10-C11-O12-H37 -180°	4.0